Electron affinities of radicals, computed (gas phase, 298.15 K, ±0.4 kcal/mol)

radical: anion | electron affinity (kcal/mol)
[CH2]C(=O)C1CC1=O: [CH2-]C(=O)C1CC1=O | 51.9